Calculated conformers (gas phase, atoms numbered as in the SMILES, hydrogens last, from a machine-learned potential, ±0.4 kJ/mol):

CO[C@H]1C[C@@H](Cl)[C@]1([C@H](O)C(C)=O)S(=O)(=O)c1cnnnc1:

conformer: shape, relative energy (kJ/mol)
- 1: C1-O2-C3-C4 167°; C5-C7-C8-O9 55°; C7-C8-O9-H30 65°; C7-C8-C10-C11 142°; C5-C7-S13-O14 173°; hydrogen bond O9-H···O2 1.90 Å, 0.0
- 2: C1-O2-C3-C4 81°; C5-C7-C8-O9 -58°; C7-C8-O9-H30 -137°; C7-C8-C10-C11 -60°; C5-C7-S13-O14 -173°; hydrogen bond O9-H···O12 1.92 Å, 2.3
- 3: C1-O2-C3-C4 76°; C5-C7-C8-O9 -58°; C7-C8-O9-H30 -128°; C7-C8-C10-C11 -68°; C5-C7-S13-O14 -169°; hydrogen bond O9-H···O12 1.84 Å, 9.1
- 4: C1-O2-C3-C4 75°; C5-C7-C8-O9 -172°; C7-C8-O9-H30 -52°; C7-C8-C10-C11 136°; C5-C7-S13-O14 -149°, 12.5
- 5: C1-O2-C3-C4 76°; C5-C7-C8-O9 -76°; C7-C8-O9-H30 -53°; C7-C8-C10-C11 -145°; C5-C7-S13-O14 -24°; hydrogen bond O9-H···O15 1.92 Å, 13.4

CO[C@H]1C[C@H](Cl)CC[C@H](C[C@H](C(=O)O)c2cnccc2CO)C1:

- 1: C1-O2-C3-C4 82°; C8-C9-C10-C11 179°; C9-C10-C11-C12 -62°; C10-C11-C12-O13 144°; C11-C12-O14-H39 -175°; hydrogen bond O22-H···O13 1.97 Å, 0.0
- 2: C1-O2-C3-C4 168°; C8-C9-C10-C11 179°; C9-C10-C11-C12 -62°; C10-C11-C12-O13 145°; C11-C12-O14-H39 -175°; hydrogen bond O22-H···O13 1.97 Å, 2.8
- 3: C1-O2-C3-C4 82°; C8-C9-C10-C11 -61°; C9-C10-C11-C12 -161°; C10-C11-C12-O13 -17°; C11-C12-O14-H39 -1°; hydrogen bond O14-H···O22 1.86 Å, 9.7
- 4: C1-O2-C3-C4 172°; C8-C9-C10-C11 175°; C9-C10-C11-C12 -155°; C10-C11-C12-O13 -118°; C11-C12-O14-H39 180°; hydrogen bond O22-H···O13 1.98 Å, 13.8
- 5: C1-O2-C3-C4 83°; C8-C9-C10-C11 172°; C9-C10-C11-C12 -157°; C10-C11-C12-O13 -24°; C11-C12-O14-H39 176°, 13.9

CO[C@H]1C[C@H](Cl)CC[C@@H](C[C@H](C(=O)O)c2cnccc2CO)C1:

- 1: C1-O2-C3-C4 65°; C8-C9-C10-C11 -170°; C9-C10-C11-C12 175°; C10-C11-C12-O13 -28°; C11-C12-O14-H39 178°, 0.0
- 2: C1-O2-C3-C4 64°; C8-C9-C10-C11 -55°; C9-C10-C11-C12 -55°; C10-C11-C12-O13 130°; C11-C12-O14-H39 -178°, 1.5
- 3: C1-O2-C3-C4 169°; C8-C9-C10-C11 -67°; C9-C10-C11-C12 -67°; C10-C11-C12-O13 161°; C11-C12-O14-H39 -176°; hydrogen bond O22-H···O13 2.04 Å, 2.4
- 4: C1-O2-C3-C4 170°; C8-C9-C10-C11 64°; C9-C10-C11-C12 -82°; C10-C11-C12-O13 138°; C11-C12-O14-H39 -176°, 4.2
- 5: C1-O2-C3-C4 79°; C8-C9-C10-C11 -66°; C9-C10-C11-C12 76°; C10-C11-C12-O13 -133°; C11-C12-O14-H39 178°, 9.5